Acidities, calculated (isolated molecules, 298.15 K, ±0.5 kcal/mol):

N#Cc1cscc1CN:

ion formed: atom | deprotonation enthalpy (kcal/mol)
N#Cc1cscc1C[NH-]: N | 384.8

N#Cc1cscc1N:

N#Cc1cscc1[NH-]: N | 357.5

NC(=O)c1ccsc1:

[NH-]C(=O)c1ccsc1: N | 353.4

NC(=O)c1cscc1O:

NC(=O)c1cscc1[O-]: O | 336.4
[NH-]C(=O)c1cscc1O: N | 340.5

NCc1ccsc1:

[NH-]Cc1ccsc1: N | 390.5

NCc1cscc1Br:

[NH-]Cc1cscc1Br: N | 387.1

NCc1cscc1CN:

[NH-]Cc1cscc1CN: N | 381.7

NCc1cscc1CO:

NCc1cscc1C[O-]: O | 364.4

NCc1cscc1F:

[NH-]Cc1cscc1F: N | 388.0

NCc1cscc1O:

NCc1cscc1[O-]: O | 348.0